Isomers (calculated, gas phase, 298.15 K)

C11H12F6N4O2 (±0.04 eV)

{"isomer": "CC(C)(F)/C(=C/C(F)F)[C@H](Oc1nncn1C(F)(F)F)C(N)=O", "delta_h_relative_to_the_lowest_isomer_listed_ev": 0.000}
{"isomer": "O=Cc1nc(C(F)F)nn1[C@H](F)[C@@H](O)[C@]1(C(F)(F)F)CCNC1", "delta_h_relative_to_the_lowest_isomer_listed_ev": 0.199}

C10H17NO5S2 (±0.012 eV)

{"isomer": "CC(=O)CCO[C@H]1C[C@@H](S(C)(=O)=O)[C@H](/C=N/O)S1", "delta_h_relative_to_the_lowest_isomer_listed_ev": 0.000}
{"isomer": "CC(=O)CCO[C@H]1C[C@H](S(C)(=O)=O)[C@@H](/C=N\\O)S1", "delta_h_relative_to_the_lowest_isomer_listed_ev": 0.031}
{"isomer": "CC(=O)CCO[C@H]1C[C@H](S(C)(=O)=O)[C@@H](/C=N/O)S1", "delta_h_relative_to_the_lowest_isomer_listed_ev": 0.038}
{"isomer": "CC(=O)CCO[C@H]1C[C@H](S(C)(=O)=O)[C@H](/C=N\\O)S1", "delta_h_relative_to_the_lowest_isomer_listed_ev": 0.167}

C12H11F3N2 (±0.012 eV)

{"isomer": "N#CN[C@H]1c2ccccc2CC[C@@H]1C(F)(F)F", "delta_h_relative_to_the_lowest_isomer_listed_ev": 0.000}
{"isomer": "N#CN[C@H]1c2ccccc2CC[C@H]1C(F)(F)F", "delta_h_relative_to_the_lowest_isomer_listed_ev": 0.059}

C15H24NO2PS (±0.013 eV)

{"isomer": "C[P@](C1CCCCC1)[C@@H](Nc1ccccc1)S(C)(=O)=O", "delta_h_relative_to_the_lowest_isomer_listed_ev": 0.000}
{"isomer": "C[P@](C1CCCCC1)[C@H](Nc1ccccc1)S(C)(=O)=O", "delta_h_relative_to_the_lowest_isomer_listed_ev": 0.033}

C12H11BO2 (±0.03 eV)

{"isomer": "OB(O)c1ccc(-c2ccccc2)cc1", "delta_h_relative_to_the_lowest_isomer_listed_ev": 0.000}
{"isomer": "OB(O)c1cccc(-c2ccccc2)c1", "delta_h_relative_to_the_lowest_isomer_listed_ev": 0.006}

C7H9NO3 (±0.02 eV)

{"isomer": "C=C(C)C[C@](O)(C#N)C(=O)O", "delta_h_relative_to_the_lowest_isomer_listed_ev": 0.000}
{"isomer": "C=CCC[C@](O)(C#N)C(=O)O", "delta_h_relative_to_the_lowest_isomer_listed_ev": 0.125}
{"isomer": "CC(=O)C[C@](O)(C#N)[C@@H]1CO1", "delta_h_relative_to_the_lowest_isomer_listed_ev": 1.163}
{"isomer": "CO/C(Cc1ccco1)=N/O", "delta_h_relative_to_the_lowest_isomer_listed_ev": 2.087}

C10H12BrClO2S (±0.03 eV)

{"isomer": "CS(=O)(=O)CC[C@H](Br)c1ccc(Cl)cc1", "delta_h_relative_to_the_lowest_isomer_listed_ev": 0.000}
{"isomer": "CS(=O)(=O)[C@H](Br)CCc1ccc(Cl)cc1", "delta_h_relative_to_the_lowest_isomer_listed_ev": 0.151}

C11H13N5OS (±0.03 eV)

{"isomer": "CSc1ccc(NC(C)=O)c2c(NN)ncnc12", "delta_h_relative_to_the_lowest_isomer_listed_ev": 0.000}
{"isomer": "Cc1nnsc1C(=O)NCCCc1ncccn1", "delta_h_relative_to_the_lowest_isomer_listed_ev": 0.193}
{"isomer": "CSc1ccc(C(=O)NCCn2cnnn2)cc1", "delta_h_relative_to_the_lowest_isomer_listed_ev": 0.789}
{"isomer": "CSc1cnn([C@H](C)CC(=O)c2cccnn2)n1", "delta_h_relative_to_the_lowest_isomer_listed_ev": 1.842}